A relaxed molecule, calculated positions (Å). Atoms in no particular order

Positions:
H1 -2.269 1.230 1.375
C2 -3.055 -1.268 1.697
C3 2.253 1.236 1.032
C4 1.160 0.126 -0.867
C5 -1.420 0.589 1.172
C6 -1.674 -0.870 1.245
C7 -0.241 1.163 0.900
C8 1.271 -0.652 -2.955
C9 1.411 0.696 -2.964
H10 -3.797 -0.858 1.012
C11 1.040 0.442 0.585
C12 1.106 -1.025 -1.581
H13 1.071 -0.517 1.103
H14 3.221 0.798 0.734
H15 -0.177 2.243 0.895
H16 1.560 1.418 -3.745
H17 0.942 -2.006 -1.172
H18 1.282 -1.298 -3.813
O19 -0.834 -1.706 0.962
O20 2.198 2.259 1.668
O21 1.347 1.192 -1.700
H22 -3.258 -0.845 2.682
H23 -3.137 -2.349 1.731

Bonds of each atom but hydrogen, with their lengths:
C2: C6 1.507, H10 1.090, H22 1.091, H23 1.085
C3: C11 1.517, H14 1.103, O20 1.206
C4: C11 1.491, C12 1.356, O21 1.366
C5: H1 1.083, C6 1.483, C7 1.339
C6: C2 1.507, C5 1.483, O19 1.218
C7: C5 1.339, C11 1.503, H15 1.082
C8: C9 1.355, C12 1.433, H18 1.074
C9: C8 1.355, H16 1.074, O21 1.359
C11: C3 1.517, C4 1.491, C7 1.503, H13 1.090
C12: C4 1.356, C8 1.433, H17 1.075
O19: C6 1.218
O20: C3 1.206
O21: C4 1.366, C9 1.359

Double bonds: C3=O20, C5=C7, C6=O19
Aromatic bonds: C4:C12, C4:O21, C8:C9, C8:C12, C9:O21

SMILES: CC(=O)/C=C\[C@H](C=O)c1ccco1

Atoms in the order of the SMILES: C2, C6, O19, C5, C7, C11, C3, O20, C4, C12, C8, C9, O21